Calculated heats of reaction (isolated molecules, 298.15 K, from a machine-learned potential, ±4 kJ/mol):

reaction                                                                                 heat of reaction (kJ/mol)  Gibbs energy of reaction (kJ/mol)  log10 K
CC(=O)Nc1nc(C(=O)O)cc([N+](=O)[O-])n1 + CN ⇌ CNC(=O)c1cc([N+](=O)[O-])nc(NC(C)=O)n1 + O  -51.4                      -49.5                              8.7
CC(=O)Nc1nc(C(=O)O)cc([N+](=O)[O-])n1 ⇌ CC(=O)Nc1nccc([N+](=O)[O-])n1 + O=C=O            -33.0                      -78.6                              13.8